Binding of pairs of molecules (computed, isolated molecules, best geometry found, against the relaxed molecules far apart, ±0.1 kcal/mol):

pair                 energy gained on contact (kcal/mol)  closest contact
Cl with c1cnc[nH]1   9.6                                  H···N 1.74 Å
CO[C@@H]1CS1 with S  4.1                                  O···H 2.51 Å
C=CC/C=C/S with CNC  5.1                                  H···N 2.21 Å